Enthalpies of homolysis (computed, gas phase, 298.15 K, machine-learned potential, ±2 kJ/mol)

COCC(=O)CNC(C)=O

bond  radicals formed                              enthalpy of homolysis (kJ/mol)
N-H   COCC(=O)C[N]C(C)=O + hydrogen atom ([H])     460.8
C-H   [CH2]C(=O)NCC(=O)COC + hydrogen atom ([H])   412.1
C-N   COCC(=O)C[NH] + acetyl radical (C[C]=O)      406.6
C-H   [CH2]OCC(=O)CNC(C)=O + hydrogen atom ([H])   406.5
C-N   [CH2]C(=O)COC + CC([NH])=O                   377.6
C-C   COCC(=O)CN[C]=O + methyl radical ([CH3])     371.7
C-O   methyl radical ([CH3]) + CC(=O)NCC(=O)C[O]   353.5
C-H   CO[CH]C(=O)CNC(C)=O + hydrogen atom ([H])    349.4
C-C   [CH2]OC + CC(=O)NC[C]=O                      341.4
C-H   COCC(=O)[CH]NC(C)=O + hydrogen atom ([H])    336.8
C-C   COC[C]=O + [CH2]NC(C)=O                      329.4
C-O   methoxy radical (C[O]) + [CH2]C(=O)CNC(C)=O  326.3

CCN1CCC(OC)CC1=O

bond  radicals formed                               enthalpy of homolysis (kJ/mol)
C-H   [CH2]CN1CCC(OC)CC1=O + hydrogen atom ([H])    427.6
C-H   CCN1C[CH]C(OC)CC1=O + hydrogen atom ([H])     423.1
C-H   [CH2]OC1CCN(CC)C(=O)C1 + hydrogen atom ([H])  403.4
C-H   CCN1CCC(OC)[CH]C1=O + hydrogen atom ([H])     399.7
C-H   CCN1CC[C](OC)CC1=O + hydrogen atom ([H])      399.5
C-H   C[CH]N1CCC(OC)CC1=O + hydrogen atom ([H])     394.8
C-N   ethyl radical ([CH2]C) + COC1CC[N]C(=O)C1     387.1
C-H   CCN1[CH]CC(OC)CC1=O + hydrogen atom ([H])     380.5
C-O   CCN1CC[CH]CC1=O + methoxy radical (C[O])      363.0
C-O   CCN1CCC([O])CC1=O + methyl radical ([CH3])    354.6
C-C   methyl radical ([CH3]) + [CH2]N1CCC(OC)CC1=O  349.0

COc1cccc(C(=O)CC2CC2)c1

bond  radicals formed                                    enthalpy of homolysis (kJ/mol)
C-H   COc1[c]ccc(C(=O)CC2CC2)c1 + hydrogen atom ([H])    474.8
C-H   COc1c[c]cc(C(=O)CC2CC2)c1 + hydrogen atom ([H])    471.8
C-H   COc1cc[c]c(C(=O)CC2CC2)c1 + hydrogen atom ([H])    471.3
C-H   COc1[c]c(C(=O)CC2CC2)ccc1 + hydrogen atom ([H])    470.2
C-H   COc1cccc(C(=O)CC2[CH]C2)c1 + hydrogen atom ([H])   454.7
C-H   COc1cccc(C(=O)C[C]2CC2)c1 + hydrogen atom ([H])    445.7
C-O   methoxy radical (C[O]) + O=C(CC1CC1)c1c[c]ccc1     428.8
C-C   COc1c[c]ccc1 + O=[C]CC1CC1                         410.7
C-H   [CH2]Oc1cccc(C(=O)CC2CC2)c1 + hydrogen atom ([H])  410.7
C-C   [CH2]C(=O)c1cccc(OC)c1 + [CH]1CC1                  387.9
C-H   COc1cccc(C(=O)[CH]C2CC2)c1 + hydrogen atom ([H])   370.9
C-C   COc1cccc([C]=O)c1 + [CH2]C1CC1                     339.7
C-O   methyl radical ([CH3]) + [O]c1cccc(C(=O)CC2CC2)c1  277.3

CC(C)(C)COC(=O)c1cccc(CO)c1

bond  radicals formed                                           enthalpy of homolysis (kJ/mol)
C-H   CC(C)(C)COC(=O)c1[c]ccc(CO)c1 + hydrogen atom ([H])       475.9
C-H   CC(C)(C)COC(=O)c1[c]c(CO)ccc1 + hydrogen atom ([H])       475.1
C-H   CC(C)(C)COC(=O)c1cc[c]c(CO)c1 + hydrogen atom ([H])       472.0
C-H   CC(C)(C)COC(=O)c1c[c]cc(CO)c1 + hydrogen atom ([H])       471.9
C-C   CC(C)(C)CO[C]=O + OCc1c[c]ccc1                            449.8
O-H   CC(C)(C)COC(=O)c1cccc(C[O])c1 + hydrogen atom ([H])       439.2
C-H   [CH2]C(C)(C)COC(=O)c1cccc(CO)c1 + hydrogen atom ([H])     429.5
C-O   CC(C)(C)C[O] + O=[C]c1cccc(CO)c1                          418.9
C-C   CC(C)(C)COC(=O)c1c[c]ccc1 + [CH2]O                        415.7
C-H   CC(C)(C)[CH]OC(=O)c1cccc(CO)c1 + hydrogen atom ([H])      412.3
C-O   [CH2]C(C)(C)C + [O]C(=O)c1cccc(CO)c1                      381.1
C-C   methyl radical ([CH3]) + C[C](C)COC(=O)c1cccc(CO)c1       369.4
C-C   tert-butyl radical (C[C](C)C) + [CH2]OC(=O)c1cccc(CO)c1   366.8
C-H   CC(C)(C)COC(=O)c1cccc([CH]O)c1 + hydrogen atom ([H])      347.6
C-O   [CH2]c1cccc(C(=O)OCC(C)(C)C)c1 + hydroxyl radical ([OH])  342.7

acrolein (C=CC=O)

bond  radicals formed                                   enthalpy of homolysis (kJ/mol)
C-H   C=[C]C=O + hydrogen atom ([H])                    470.8
C-H   [CH]=CC=O + hydrogen atom ([H])                   468.3
C-C   vinyl radical ([CH]=C) + formyl radical ([CH]=O)  403.5
C-H   C=C[C]=O + hydrogen atom ([H])                    379.0

FC(F)(F)OC(Cl)CC1CCC1

bond  radicals formed                                 enthalpy of homolysis (kJ/mol)
C-F   fluorine atom ([F]) + F[C](F)OC(Cl)CC1CCC1      532.3
C-O   F[C](F)F + [O]C(Cl)CC1CCC1                      421.4
C-H   FC(F)(F)OC(Cl)CC1[CH]CC1 + hydrogen atom ([H])  421.4
C-H   FC(F)(F)OC(Cl)CC1C[CH]C1 + hydrogen atom ([H])  419.6
C-H   FC(F)(F)OC(Cl)[CH]C1CCC1 + hydrogen atom ([H])  414.8
C-H   FC(F)(F)OC(Cl)C[C]1CCC1 + hydrogen atom ([H])   414.1
C-H   FC(F)(F)O[C](Cl)CC1CCC1 + hydrogen atom ([H])   412.1
C-O   [O]C(F)(F)F + Cl[CH]CC1CCC1                     403.9
C-C   [CH2]C(Cl)OC(F)(F)F + [CH]1CCC1                 387.8
C-C   FC(F)(F)O[CH]Cl + [CH2]C1CCC1                   384.7
C-Cl  FC(F)(F)O[CH]CC1CCC1 + chlorine atom ([Cl])     348.7